## Geometry and vibrations of COC(=O)c1cc(C=O)on1, C6H5NO4 (calculated, gas phase, Å, at the energy minimum)

Harmonic vibrations (cm^-1): 40, 98, 106, 137, 154, 188, 196, 311, 324, 362, 484, 521, 633, 642, 769, 795, 822, 866, 967, 988, 1006, 1014, 1038, 1125, 1186, 1216, 1239, 1300, 1416, 1467, 1472, 1498, 1506, 1515, 1627, 1758, 1790, 2991, 3071, 3156, 3190, 3299
Zero-point energy: 69.0 kcal/mol
Entropy at 298.15 K (vibrations below 60 cm^-1 counted as 60): 417.6 J/(mol K)
Rotational constants (GHz): 3.674, 0.549, 0.479

16
COC(=O)c1cc(C=O)on1 C6H5NO4
H 3.2101 -0.9025 1.8930
O -1.5138 -0.6778 -1.6509
H 1.9412 -1.0695 3.1196
H 2.5436 -2.5186 2.2646
C 2.3244 -1.4614 2.1816
C -1.6068 0.6669 -1.5512
C 0.9146 -0.1221 0.9153
H -3.1123 0.6567 -3.1290
O 1.3202 0.8678 1.4696
O -2.7459 2.5211 -2.4329
O 1.3222 -1.3618 1.1594
C -0.7486 1.1259 -0.6062
C -0.1267 -0.0575 -0.1412
C -2.5689 1.3270 -2.4468
H -0.5780 2.1372 -0.2898
N -0.5753 -1.1312 -0.7550